Calculated bond strengths of O=[N+]([O-])c1ncncn1 (gas phase, 298.15 K, ±0.02 eV):

bond: radicals formed | bond dissociation enthalpy (eV)
C-H: O=[N+]([O-])c1n[c]ncn1 + [H] (hydrogen atom) | 4.748
C-N: O=[N+][O-] + [c]1ncncn1 | 2.626